## Computed reaction energies (isolated molecules, 298.15 K, machine-learned potential, ±3 kJ/mol)

| reaction | heat of reaction (kJ/mol) |
| --- | --- |
| CC(=O)OC(C)(C)CN + methane, C ⇌ ethane, CC + CC(=O)OC(C)CN | 17.7 |
| CC(=O)OC(C)(C)CN + water, O ⇌ acetic acid, CC(=O)O + CC(C)(O)CN | -1.6 |
| CC(=O)OC(C)(C)CS + methane, C ⇌ CC(=O)OC(C)C + CCS | 18.1 |
| CC(=O)OC(C)(C)CS + chlorine, ClCl ⇌ CC(=O)OC(C)(C)C(S)Cl + hydrogen chloride, Cl | -111.2 |
| CC(=O)OCC(C)(C)F + water, O ⇌ acetic acid, CC(=O)O + CC(C)(F)CO | 8.9 |
| CC(=O)OCC(C)(C)F + methane, C ⇌ CC(C)(C)F + methyl acetate, COC(C)=O | 13.7 |
| CC(=O)OCC(C)(C)O + chlorine, ClCl ⇌ CC(=O)OCC(C)(O)CCl + hydrogen chloride, Cl | -117.8 |
| CC(=O)OCC(C)(C)O + methane, C ⇌ 2-propanol, CC(C)O + ethyl acetate, CCOC(C)=O | 29.9 |